## Enthalpies of isomers of C12H12BrF3N4O4 (computed, gas phase, 298.15 K, machine-learned potential, ±0.3 kcal/mol)

isomer	ΔH relative to the lowest isomer listed (kcal/mol)
C=C/C(=N/OC(C)C)O/N=C(\c1nc(Br)nc(O)c1O)C(F)(F)F	0.0
C=C/C(=N\OC(C)C)O/N=C(/c1nc(Br)nc(O)c1O)C(F)(F)F	2.1
C=C/C(=N/OC(C)C)O/N=C(/c1nc(Br)nc(O)c1O)C(F)(F)F	2.5
C=C/C(=N\OC(C)C)O/N=C(\c1nc(Br)nc(O)c1O)C(F)(F)F	2.6